**Bonds broken and formed, computed (gas phase, 298.15 K, bond dissociation enthalpies in kJ/mol, from a machine-learned potential, ±3 kJ/mol)**

CS(=O)(=O)c1cccc(C=CCC(F)(F)F)c1 + S → FC(F)(F)CC=CS + CS(=O)(=O)c1ccccc1; broken C-C in CS(=O)(=O)c1cccc(C=CCC(F)(F)F)c1 491.6, S-H in S 380.5; formed C-S in FC(F)(F)CC=CS 363.5, C-H in CS(=O)(=O)c1ccccc1 473.7; ΔH 872.1 - 837.2 = 34.9 kJ/mol